One bond to hydrogen stretched or pressed: calculated positions (Å) and forces (eV/Å, ±0.009); atoms in the order of the SMILES, hydrogens last

molecule,bond,relaxed length (Å),length (Å),"force on H, away from its neighbour (eV/Å)",energy above the relaxed shape (eV)
N#CC/C=C/C=C/C=C\Cc1ccccc1,C5–H20,1.085,1.193,-2.714,0.162
CCC[C@@H](C=O)CC=O,C1–H12,1.089,1.415,-4.495,0.996
NC/C=C/C(=O)O,N1–H9,1.012,1.314,-5.285,1.101

N#CC/C=C/C=C/C=C\Cc1ccccc1

Positions:
N1 -0.492 -5.574 1.522
C2 -1.389 -5.413 0.812
C3 -2.512 -5.183 -0.095
C4 -2.442 -3.858 -0.802
C5 -1.476 -2.946 -0.637
C6 -1.446 -1.679 -1.336
C7 -0.470 -0.765 -1.165
C8 -0.446 0.505 -1.859
C9 0.494 1.459 -1.735
C10 1.707 1.408 -0.857
C11 1.618 2.378 0.300
C12 0.518 2.350 1.160
C13 0.440 3.221 2.239
C14 1.459 4.140 2.471
C15 2.554 4.180 1.617
C16 2.630 3.303 0.539
H17 -2.535 -5.998 -0.820
H18 -3.435 -5.257 0.482
H19 -3.256 -3.662 -1.490
H20 -0.583 -3.167 0.123
H21 -2.255 -1.469 -2.029
H22 0.327 -0.993 -0.467
H23 -1.275 0.693 -2.532
H24 0.364 2.375 -2.299
H25 1.861 0.400 -0.472
H26 2.589 1.653 -1.451
H27 -0.283 1.645 0.974
H28 -0.417 3.185 2.897
H29 1.397 4.820 3.309
H30 3.349 4.893 1.788
H31 3.487 3.336 -0.123

Forces:
N1 -0.001 -0.009 0.010
C2 0.005 -0.010 -0.001
C3 -0.019 0.015 -0.022
C4 0.135 -0.043 0.119
C5 1.841 -0.431 1.558
C6 0.095 -0.010 0.075
C7 0.004 0.008 -0.001
C8 0.008 0.006 -0.001
C9 -0.011 -0.001 -0.001
C10 0.002 -0.020 0.004
C11 -0.036 0.013 0.036
C12 0.026 0.011 -0.017
C13 0.020 -0.001 -0.016
C14 -0.015 -0.013 -0.001
C15 -0.017 0.006 0.022
C16 0.039 -0.006 -0.039
H17 0.006 -0.010 -0.003
H18 -0.014 -0.005 0.011
H19 -0.001 0.020 -0.012
H20 -2.032 0.495 -1.729
H21 -0.010 -0.017 0.003
H22 -0.006 -0.005 -0.004
H23 -0.005 0.003 -0.003
H24 -0.005 -0.001 -0.002
H25 0.001 0.002 -0.001
H26 0.009 0.003 -0.002
H27 -0.008 -0.010 0.002
H28 -0.001 0.003 0.004
H29 0.002 0.002 -0.002
H30 0.003 0.000 -0.003
H31 -0.015 0.002 0.015

CCC[C@@H](C=O)CC=O

Positions:
C1 2.291 0.697 -1.779
C2 0.926 0.338 -1.211
C3 0.933 0.339 0.312
C4 -0.436 0.071 0.955
C5 -1.353 1.233 0.667
O6 -2.381 1.156 0.039
C7 -1.069 -1.238 0.526
C8 -2.210 -1.656 1.415
O9 -2.497 -1.109 2.451
H10 3.052 -0.003 -1.433
H11 2.593 1.696 -1.463
H12 2.287 0.671 -3.194
H13 0.175 1.042 -1.579
H14 0.627 -0.646 -1.577
H15 1.304 1.305 0.668
H16 1.640 -0.411 0.674
H17 -0.303 0.063 2.042
H18 -1.006 2.207 1.056
H19 -0.337 -2.051 0.536
H20 -1.453 -1.179 -0.494
H21 -2.786 -2.531 1.068

Forces:
C1 -0.124 -0.084 -3.577
C2 -0.032 -0.022 -0.354
C3 0.101 0.025 0.043
C4 -0.002 -0.030 -0.001
C5 -0.031 0.009 -0.025
O6 0.020 -0.002 0.011
C7 -0.016 0.004 -0.014
C8 0.005 0.018 0.001
O9 0.007 0.001 0.003
H10 0.011 -0.039 -0.302
H11 -0.012 0.014 -0.306
H12 0.054 0.096 4.494
H13 0.006 -0.001 0.011
H14 -0.003 0.008 0.009
H15 -0.001 0.003 0.013
H16 -0.004 0.001 0.007
H17 0.008 0.007 -0.021
H18 0.004 0.009 0.005
H19 0.014 -0.008 0.006
H20 -0.002 -0.001 0.001
H21 -0.001 -0.008 -0.005

NC/C=C/C(=O)O

Positions:
N1 0.925 -1.825 -0.857
C2 0.973 -1.356 0.520
C3 0.232 -0.074 0.714
C4 -0.333 0.639 -0.261
C5 -1.048 1.886 0.071
O6 -1.190 2.355 1.172
O7 -1.553 2.475 -1.035
H8 1.530 -2.625 -0.974
H9 -0.292 -2.217 -1.162
H10 0.587 -2.077 1.251
H11 2.018 -1.187 0.789
H12 0.144 0.293 1.730
H13 -0.274 0.346 -1.298
H14 -1.998 3.274 -0.729

Forces:
N1 -4.346 -0.902 -1.351
C2 -0.421 -0.143 0.030
C3 -0.009 0.019 -0.011
C4 0.019 -0.019 0.020
C5 -0.002 -0.030 -0.013
O6 -0.004 0.024 0.027
O7 -0.001 0.008 -0.008
H8 -0.281 -0.288 -0.020
H9 4.920 1.355 1.404
H10 0.036 0.013 0.017
H11 0.082 -0.021 -0.086
H12 0.008 -0.003 0.000
H13 0.002 -0.017 -0.005
H14 -0.002 0.005 -0.003